Computed reaction energies (gas phase, 298.15 K, machine-learned potential, ±2 kJ/mol)

reaction: type; heat of reaction (kJ/mol); Gibbs energy of reaction (kJ/mol)
CCc1ccnnn1 + ClCl (chlorine) -> ClCCc1ccnnn1 + Cl (hydrogen chloride): chlorination of a saturated carbon; -119.0; -115.9
CCc1ccnnn1 + ClCl (chlorine) -> CC(Cl)c1ccnnn1 + Cl (hydrogen chloride): chlorination of a saturated carbon; -121.3; -117.5
C=C(C)C(=C=O)CSC + C (methane) -> C=CC(=C=O)CSC + CC (ethane): exchange of groups with methane; 26.3; 22.6
C=C(C)C(=C=O)CSC + Br (hydrogen bromide) -> CSCC(=C=O)C(C)(C)Br: addition of hydrogen bromide to the C=C bond; -65.0; -17.6
SCC=Cc1ccco1 + O (water) -> OC(CS)Cc1ccco1: addition of water to the C=C bond; -38.1; 10.2
SCC=Cc1ccco1 + [H][H] (hydrogen) -> SCCCc1ccco1: hydrogenation of the C=C bond; -108.4; -70.8
C=C(Br)C1CCCC1 + BrBr (bromine) -> BrCC(Br)(Br)C1CCCC1: addition of bromine to the C=C bond; -107.7; -57.5
C=C(Br)C1CCCC1 + ClCl (chlorine) -> C=C(Br)C1CCC(Cl)C1 + Cl (hydrogen chloride): chlorination of a saturated carbon; -135.6; -132.4
COC(C)=NCCl + ClCl (chlorine) -> COC(C)=NC(Cl)Cl + Cl (hydrogen chloride): chlorination of a saturated carbon; -116.0; -111.6
COC(C)=NCCl + O (water) -> COC(C)=NCO + Cl (hydrogen chloride): exchange of chlorine for hydroxyl; 14.0; 14.3
O=C(O)OCB(O)O + ClCl (chlorine) -> O=C(O)OC(Cl)B(O)O + Cl (hydrogen chloride): chlorination of a saturated carbon; -110.8; -107.7
O=C(O)OCB(O)O + CN (methylamine) -> CNC(=O)OCB(O)O + O (water): condensation of the acid with methylamine; -36.7; -32.1
C#CC(C)CBr + N (ammonia) -> C#CC(C)CN + Br (hydrogen bromide): exchange of bromine for amino; 17.6; 20.1
C#CC(C)CBr + C (methane) -> C#CCC (ethylacetylene) + CCBr (bromoethane): exchange of groups with methane; 13.7; 4.9
CC#CCC1CC1 + ClCl (chlorine) -> ClCC#CCC1CC1 + Cl (hydrogen chloride): chlorination of a saturated carbon; -102.8; -99.1
CC#CCC1CC1 + [H][H] (hydrogen) -> CC#CCCCC: opening of the three-membered ring with hydrogen; -152.2; -120.8
CSc1ccc(F)s1 + ClCl (chlorine) -> CSc1cc(Cl)c(F)s1 + Cl (hydrogen chloride): chlorination of the aromatic ring; -106.8; -104.9
CSc1ccc(F)s1 + OO (hydrogen peroxide) -> CS(=O)c1ccc(F)s1 + O (water): oxidation of the sulfur atom with hydrogen peroxide; -202.3; -195.2
Nc1cc(N)[nH]n1 + O[N+](=O)[O-] (nitric acid) -> Nc1n[nH]c(N)c1[N+](=O)[O-] + O (water): nitration of the aromatic ring with nitric acid; -156.4; -146.5
Nc1cc(N)[nH]n1 + ClCl (chlorine) -> Nc1n[nH]c(N)c1Cl + Cl (hydrogen chloride): chlorination of the aromatic ring; -117.0; -115.2
C1CC(C2CO2)C1 (cyclobutyloxirane) + O (water) -> OCC(O)C1CCC1: opening of the epoxide with water; -92.0; -49.2
C1CC(C2CO2)C1 (cyclobutyloxirane) + [H][H] (hydrogen) -> CCC(C)C1CO1: opening of the four-membered ring with hydrogen; -146.9; -117.1
C#CC1CCC1=O + NO (hydroxylamine) -> C#CC1CCC1=NO + O (water): oxime formation; -30.6; -25.5
C#CC1CCC1=O + CN (methylamine) -> C#CC1CCC1=NC + O (water): imine formation with methylamine; -5.0; -0.4